**Conformers (calculated, gas phase, atoms numbered as in the SMILES, hydrogens last, ±0.1 kcal/mol)**

**O=C(O)[SiH2]OCOC(F)(F)F**

conformer	shape	relative energy (kcal/mol)
1	O1-C2-O3-H12 0°; O1-C2-Si4-O5 2°; C2-Si4-O5-C6 -49°; Si4-O5-C6-O7 -47°; O5-C6-O7-C8 -87°	0.00
2	O1-C2-O3-H12 0°; O1-C2-Si4-O5 -176°; C2-Si4-O5-C6 -53°; Si4-O5-C6-O7 -43°; O5-C6-O7-C8 -87°	0.63
3	O1-C2-O3-H12 1°; O1-C2-Si4-O5 -179°; C2-Si4-O5-C6 51°; Si4-O5-C6-O7 49°; O5-C6-O7-C8 -158°	1.84
4	O1-C2-O3-H12 1°; O1-C2-Si4-O5 -165°; C2-Si4-O5-C6 -67°; Si4-O5-C6-O7 -159°; O5-C6-O7-C8 -91°	2.56
5	O1-C2-O3-H12 180°; O1-C2-Si4-O5 179°; C2-Si4-O5-C6 101°; Si4-O5-C6-O7 -77°; O5-C6-O7-C8 -82°	3.60

**C[Si](C)(C)[C@@H]1C[C@H](S(N)(=O)=O)CC[C@@H]1CC(=O)C1CCCCC1**

conformer	shape	relative energy (kcal/mol)
1	C1-Si2-C5-C6 -77°; C6-C7-S8-N9 -64°; C7-S8-N9-H37 -118°; C13-C14-C15-C16 68°; C14-C15-C16-O17 23°; Si2 on C5 equatorial; S8 on C7 equatorial; C15 on C14 axial; C16 on C18 equatorial	0.00
2	C1-Si2-C5-C6 165°; C6-C7-S8-N9 61°; C7-S8-N9-H37 -117°; C13-C14-C15-C16 62°; C14-C15-C16-O17 57°; Si2 on C5 equatorial; S8 on C7 equatorial; C15 on C14 axial; C16 on C18 equatorial	0.37
3	C1-Si2-C5-C6 -76°; C6-C7-S8-N9 62°; C7-S8-N9-H37 -118°; C13-C14-C15-C16 65°; C14-C15-C16-O17 25°; Si2 on C5 equatorial; S8 on C7 equatorial; C15 on C14 axial; C16 on C18 equatorial	0.46
4	C1-Si2-C5-C6 168°; C6-C7-S8-N9 62°; C7-S8-N9-H37 -121°; C13-C14-C15-C16 50°; C14-C15-C16-O17 -86°; Si2 on C5 equatorial; S8 on C7 equatorial; C15 on C14 axial; C16 on C18 equatorial	2.42
5	C1-Si2-C5-C6 -164°; C6-C7-S8-N9 -60°; C7-S8-N9-H37 115°; C13-C14-C15-C16 167°; C14-C15-C16-O17 -2°	5.59

**C[Si](C)(C)[C@@H]1C[C@H](S(N)(=O)=O)CC[C@H]1CC(=O)C1CCCCC1**

conformer	shape	relative energy (kcal/mol)
1	C1-Si2-C5-C6 -32°; C6-C7-S8-N9 -63°; C7-S8-N9-H37 119°; C13-C14-C15-C16 -66°; C14-C15-C16-O17 -28°; Si2 on C5 equatorial; S8 on C7 equatorial; C15 on C14 equatorial; C16 on C18 equatorial	0.00
2	C1-Si2-C5-C6 80°; C6-C7-S8-N9 62°; C7-S8-N9-H37 -119°; C13-C14-C15-C16 65°; C14-C15-C16-O17 11°; Si2 on C5 equatorial; S8 on C7 equatorial; C15 on C14 equatorial; C16 on C18 equatorial	1.22
3	C1-Si2-C5-C6 -151°; C6-C7-S8-N9 -63°; C7-S8-N9-H37 119°; C13-C14-C15-C16 -49°; C14-C15-C16-O17 90°; Si2 on C5 equatorial; S8 on C7 equatorial; C15 on C14 equatorial; C16 on C18 equatorial	2.33
4	C1-Si2-C5-C6 52°; C6-C7-S8-N9 -67°; C7-S8-N9-H37 118°; C13-C14-C15-C16 -76°; C14-C15-C16-O17 1°	4.12
5	C1-Si2-C5-C6 -65°; C6-C7-S8-N9 172°; C7-S8-N9-H37 121°; C13-C14-C15-C16 -68°; C14-C15-C16-O17 108°	4.37

**Clc1cccc2cccc(CC[C@@H]3CCCC[C@H]4CC[C@@H]4C3)c12**

conformer	shape	relative energy (kcal/mol)
1	C9-C10-C11-C12 101°; C10-C11-C12-C13 -63°; C11-C12-C13-C14 -70°	0.00
2	C9-C10-C11-C12 -100°; C10-C11-C12-C13 -170°; C11-C12-C13-C14 -70°	0.05
3	C9-C10-C11-C12 99°; C10-C11-C12-C13 172°; C11-C12-C13-C14 -178°	0.06
4	C9-C10-C11-C12 102°; C10-C11-C12-C13 -64°; C11-C12-C13-C14 -68°	0.47
5	C9-C10-C11-C12 -106°; C10-C11-C12-C13 63°; C11-C12-C13-C14 -173°	0.48